# Heart of single atoms of C, H, N and O, C8H4N2O6, calculated

Start (Å):
C (-0.04, 1.21, -0.01); C (0.63, 2.57, -0.02); C (1.66, 3.18, 0.03); O (3.06, 3.22, 0.04); N (4.02, 2.18, -0.03); O (4.32, 1.01, -0.02); O (4.05, -0.22, 0.02); C (3.07, -1.27, -0.03); N (2.09, -2.10, 0.01); C (1.09, -3.07, 0.01); H (0.31, -4.09, -0.12); O (-1.05, -3.03, -0.04); H (-2.13, -2.14, 0.00); H (-3.20, -1.26, 0.06); O (-3.85, -0.24, 0.09); C (-4.36, 1.07, 0.03); C (-3.99, 2.28, 0.09); O (-2.90, 3.17, -0.01); H (-1.72, 3.18, 0.03); C (-0.58, 2.57, 0.04)

Relaxed: C2H2NO2, C4HO, C2HO2 and NO
Energy released: 690 kcal/mol, ±2%

Relaxed positions (Å):
C (-0.54, 1.61, -0.21); C (0.22, 2.88, -0.10); C (1.36, 3.54, -0.13); O (2.36, 4.12, -0.16); N (5.06, 1.35, -0.11); O (4.08, 1.59, 0.46); O (3.91, -1.58, 0.53); C (2.77, -1.47, 0.26); N (1.63, -1.23, -0.05); C (0.40, -1.84, 0.05); H (0.34, -2.92, -0.01); O (-0.63, -1.19, -0.53); H (-0.52, -0.20, -0.45); H (-2.21, -1.72, -0.29); O (-3.16, -1.95, -0.15); C (-3.86, -0.88, 0.11); C (-3.67, 0.41, 0.23); O (-3.88, 1.57, 0.40); H (-2.04, 3.34, 0.27); C (-1.15, 2.78, 0.06)

Heated to 2200 K, 1.5 ps at each temperature: C4HO, C2HNO2, C2H2O2 and NO

---

# Snake of single atoms of H, H12

Start (Å):
H -0.01 0.05 -0.08
H 0.50 0.94 0.05
H 1.21 1.34 0.15
H 2.12 0.63 0.04
H 2.43 -0.20 0.02
H 2.91 -0.95 -0.06
H 3.81 -1.23 -0.03
H 4.39 -0.45 -0.01
H 4.98 0.21 0.02
H 5.48 1.06 -0.06
H 6.34 1.06 -0.00
H 6.87 0.50 -0.04

Relaxed: 6 H2
Energy released: 9.9 eV, ±2%

---

# Spring of single atoms of H and Li, H10Li14

Start (Å):
Li 1.77 1.26 0.29
Li 0.63 2.16 0.59
Li -0.89 2.16 0.98
H -2.03 1.26 1.29
H -2.33 -0.13 1.59
H -1.68 -1.58 1.87
Li -0.35 -2.29 2.10
H 1.01 -1.89 2.51
H 1.98 -1.08 2.84
Li 2.22 0.28 3.09
Li 1.59 1.72 3.45
H 0.13 2.21 3.60
Li -1.22 1.95 3.98
Li -2.30 0.77 4.29
Li -2.16 -0.54 4.60
H -1.31 -1.71 5.01
Li -0.09 -2.41 5.13
Li 1.39 -1.79 5.55
Li 2.19 -0.71 5.86
Li 2.12 0.75 6.16
Li 1.28 1.95 6.42
H -0.19 2.20 6.83
H -1.42 1.79 7.04
H -2.31 0.39 7.46

Relaxed: H4Li14 and 3 H2 (hydrogen)
Energy released: 780 kcal/mol, ±2%

Heated to 2200 K, 1.5 ps at each temperature: H3Li6, HLi3, Li3, 3 H2 and Li2

---

# Table of single atoms of Be and O, Be11O11

Start (Å):
O (-3.37, -2.13, 0.12); Be (-1.61, -2.15, 0.09); O (-0.15, -2.15, -0.02); Be (1.43, -2.21, 0.03); O (2.91, -2.11, 0.04); Be (3.31, -1.01, -0.03); O (3.26, 0.70, 0.01); Be (3.21, 2.15, 0.09); O (1.73, 2.14, -0.05); Be (0.21, 2.20, 0.03); O (-1.37, 2.26, -0.01); Be (-2.99, 2.18, -0.01); O (-3.20, 0.81, 0.01); Be (-3.33, -0.54, 0.02); O (-3.25, -2.19, -1.61); Be (-3.29, -2.13, -3.18); O (-3.28, 2.18, -1.64); Be (-3.34, 2.16, -3.33); O (3.21, -2.22, -1.63); Be (3.31, -2.12, -3.33); O (3.30, 2.17, -1.64); Be (3.29, 2.14, -3.27)

Relaxed: Be11O11
Energy released: 3370 kJ/mol, ±2%